# Calculated bond dissociation enthalpy by substituent (isolated molecules, 298.15 K, ±0.6 kcal/mol)

substituent: molecule, product, bond dissociation enthalpy (kcal/mol)
bromo: CC(C)CCBr, CC(C)[CH]CBr + [H], 96.2
methylthio: CSCCC(C)C, CSC[CH]C(C)C + [H], 97.8
methylsulfonyl: CC(C)CCS(C)(=O)=O, CC(C)[CH]CS(C)(=O)=O + [H], 97.9
mercapto: CC(C)CCS, CC(C)[CH]CS + [H], 98.0
tert-butyl: CC(C)CCC(C)(C)C, CC(C)[CH]CC(C)(C)C + [H], 98.0
chloro: CC(C)CCCl, CC(C)[CH]CCl + [H], 98.3
hydroxymethyl: CC(C)CCCO, CC(C)[CH]CCO + [H], 98.7
isopropyl: CC(C)CCC(C)C, CC(C)[CH]CC(C)C + [H], 98.8
H: CCC(C)C, C[CH]C(C)C + [H], 98.8
dimethylamino: CC(C)CCN(C)C, CC(C)[CH]CN(C)C + [H], 98.8
ethyl: CCCCC(C)C, CCC[CH]C(C)C + [H], 99.0
aminomethyl: CC(C)CCCN, CC(C)[CH]CCN + [H], 99.0
benzyl: CC(C)CCCc1ccccc1, CC(C)[CH]CCc1ccccc1 + [H], 99.2
methyl: CCCC(C)C, CC[CH]C(C)C + [H], 99.2
acetyl: CC(=O)CCC(C)C, CC(=O)C[CH]C(C)C + [H], 99.3
hydroxy: CC(C)CCO, CC(C)[CH]CO + [H], 99.3
formyl: CC(C)CCC=O, CC(C)[CH]CC=O + [H], 99.3
vinyl: C=CCCC(C)C, C=CC[CH]C(C)C + [H], 99.4
amino: CC(C)CCN, CC(C)[CH]CN + [H], 99.4
cyclopropyl: CC(C)CCC1CC1, CC(C)[CH]CC1CC1 + [H], 99.4
fluoro: CC(C)CCF, CC(C)[CH]CF + [H], 99.5
acetamido: CC(=O)NCCC(C)C, CC(=O)NC[CH]C(C)C + [H], 99.5
carboxy: CC(C)CCC(=O)O, CC(C)[CH]CC(=O)O + [H], 99.6
phenyl: CC(C)CCc1ccccc1, CC(C)[CH]Cc1ccccc1 + [H], 99.7
trifluoromethyl: CC(C)CCC(F)(F)F, CC(C)[CH]CC(F)(F)F + [H], 99.9
nitro: CC(C)CC[N+](=O)[O-], CC(C)[CH]C[N+](=O)[O-] + [H], 99.9
methoxycarbonyl: COC(=O)CCC(C)C, COC(=O)C[CH]C(C)C + [H], 100.0
acetoxy: CC(=O)OCCC(C)C, CC(=O)OC[CH]C(C)C + [H], 100.0
methoxy: COCCC(C)C, COC[CH]C(C)C + [H], 100.1
carbamoyl: CC(C)CCC(N)=O, CC(C)[CH]CC(N)=O + [H], 100.3
ethynyl: C#CCCC(C)C, C#CC[CH]C(C)C + [H], 100.4
cyano: CC(C)CCC#N, CC(C)[CH]CC#N + [H], 100.5

vinyl: C=CC(NC(=O)c1ccccc1)C1CC1, C=C[CH]C1CC1 + [NH]C(=O)c1ccccc1, 79.1
ethynyl: C#CC(NC(=O)c1ccccc1)C1CC1, C#C[CH]C1CC1 + [NH]C(=O)c1ccccc1, 79.7
cyano: N#CC(NC(=O)c1ccccc1)C1CC1, N#C[CH]C1CC1 + [NH]C(=O)c1ccccc1, 81.1
formyl: O=CC(NC(=O)c1ccccc1)C1CC1, O=C[CH]C1CC1 + [NH]C(=O)c1ccccc1, 83.7
carboxy: O=C(NC(C(=O)O)C1CC1)c1ccccc1, [NH]C(=O)c1ccccc1 + O=C(O)[CH]C1CC1, 85.4
acetyl: CC(=O)C(NC(=O)c1ccccc1)C1CC1, CC(=O)[CH]C1CC1 + [NH]C(=O)c1ccccc1, 85.7
methoxycarbonyl: COC(=O)C(NC(=O)c1ccccc1)C1CC1, COC(=O)[CH]C1CC1 + [NH]C(=O)c1ccccc1, 86.1
methylthio: CSC(NC(=O)c1ccccc1)C1CC1, CS[CH]C1CC1 + [NH]C(=O)c1ccccc1, 88.6
dimethylamino: CN(C)C(NC(=O)c1ccccc1)C1CC1, CN(C)[CH]C1CC1 + [NH]C(=O)c1ccccc1, 88.8
carbamoyl: NC(=O)C(NC(=O)c1ccccc1)C1CC1, NC(=O)[CH]C1CC1 + [NH]C(=O)c1ccccc1, 88.9
mercapto: O=C(NC(S)C1CC1)c1ccccc1, [NH]C(=O)c1ccccc1 + S[CH]C1CC1, 89.6
nitro: O=C(NC(C1CC1)[N+](=O)[O-])c1ccccc1, [NH]C(=O)c1ccccc1 + O=[N+]([O-])[CH]C1CC1, 90.4
chloro: O=C(NC(Cl)C1CC1)c1ccccc1, [NH]C(=O)c1ccccc1 + Cl[CH]C1CC1, 91.3
amino: NC(NC(=O)c1ccccc1)C1CC1, N[CH]C1CC1 + [NH]C(=O)c1ccccc1, 91.3
cyclopropyl: O=C(NC(C1CC1)C1CC1)c1ccccc1, [NH]C(=O)c1ccccc1 + [CH](C1CC1)C1CC1, 91.4
acetamido: CC(=O)NC(NC(=O)c1ccccc1)C1CC1, CC(=O)N[CH]C1CC1 + [NH]C(=O)c1ccccc1, 91.4
H: O=C(NCC1CC1)c1ccccc1, [NH]C(=O)c1ccccc1 + [CH2]C1CC1, 91.9
bromo: O=C(NC(Br)C1CC1)c1ccccc1, [NH]C(=O)c1ccccc1 + Br[CH]C1CC1, 92.5
trifluoromethyl: O=C(NC(C1CC1)C(F)(F)F)c1ccccc1, [NH]C(=O)c1ccccc1 + FC(F)(F)[CH]C1CC1, 92.5
isopropyl: CC(C)C(NC(=O)c1ccccc1)C1CC1, CC(C)[CH]C1CC1 + [NH]C(=O)c1ccccc1, 93.2
methyl: CC(NC(=O)c1ccccc1)C1CC1, C[CH]C1CC1 + [NH]C(=O)c1ccccc1, 93.4
ethyl: CCC(NC(=O)c1ccccc1)C1CC1, CC[CH]C1CC1 + [NH]C(=O)c1ccccc1, 93.5
tert-butyl: CC(C)(C)C(NC(=O)c1ccccc1)C1CC1, CC(C)(C)[CH]C1CC1 + [NH]C(=O)c1ccccc1, 93.5
methylsulfonyl: CS(=O)(=O)C(NC(=O)c1ccccc1)C1CC1, CS(=O)(=O)[CH]C1CC1 + [NH]C(=O)c1ccccc1, 93.6
methoxy: COC(NC(=O)c1ccccc1)C1CC1, CO[CH]C1CC1 + [NH]C(=O)c1ccccc1, 94.3
acetoxy: CC(=O)OC(NC(=O)c1ccccc1)C1CC1, CC(=O)O[CH]C1CC1 + [NH]C(=O)c1ccccc1, 95.1
hydroxymethyl: O=C(NC(CO)C1CC1)c1ccccc1, [NH]C(=O)c1ccccc1 + OC[CH]C1CC1, 95.3
aminomethyl: NCC(NC(=O)c1ccccc1)C1CC1, NC[CH]C1CC1 + [NH]C(=O)c1ccccc1, 95.5
hydroxy: O=C(NC(O)C1CC1)c1ccccc1, [NH]C(=O)c1ccccc1 + O[CH]C1CC1, 97.0
fluoro: O=C(NC(F)C1CC1)c1ccccc1, [NH]C(=O)c1ccccc1 + F[CH]C1CC1, 98.0